A distorted molecule: calculated positions (Å) and forces (kcal/mol/Å, ±0.2); atoms in the order of the SMILES, hydrogens last

**Fc1ccc(Br)cc1**

Energy above the relaxed shape: 23.1 kcal/mol

atom x y z Fx Fy Fz
F1 1.171 1.395 -2.116 -21.9 -29.8 40.6
C2 0.578 0.666 -1.025 -15.7 43.3 -161.9
C3 1.227 0.610 0.071 99.8 26.9 145.2
C4 0.667 0.033 1.216 9.9 -6.0 -43.7
C5 -0.502 -0.625 1.034 -62.3 -31.2 28.8
Br6 -1.303 -1.583 2.517 8.5 6.8 -5.2
C7 -1.259 -0.644 -0.118 98.9 67.6 -70.7
C8 -0.598 0.057 -1.265 -85.1 -51.2 30.1
H9 2.203 1.123 0.228 -20.0 -10.3 -12.5
H10 1.202 -0.068 2.103 16.4 3.1 29.5
H11 -2.152 -1.113 -0.315 -40.6 -24.6 3.0
H12 -1.105 0.042 -2.246 12.4 5.4 16.7